Calculated bond dissociation enthalpies (gas phase, 298.15 K, some bonds left out, from a machine-learned potential, ±2 kJ/mol)

C=CN(N)c1cnoc1:

| bond | radicals formed | bond dissociation enthalpy (kJ/mol) |
| --- | --- | --- |
| C-H | C=CN(N)c1[c]onc1 + hydrogen atom ([H]) | 484 |
| C-H | C=[C]N(N)c1cnoc1 + hydrogen atom ([H]) | 449 |
| N-H | C=CN([NH])c1cnoc1 + hydrogen atom ([H]) | 339 |
| C-N | C=C[N]N + [c]1cnoc1 | 337 |
| C-N | vinyl radical ([CH]=C) + N[N]c1cnoc1 | 316 |
| N-N | C=C[N]c1cnoc1 + amino radical ([NH2]) | 196 |

C=CN(N)c1nnon1:

| bond | radicals formed | bond dissociation enthalpy (kJ/mol) |
| --- | --- | --- |
| C-H | [CH]=CN(N)c1nnon1 + hydrogen atom ([H]) | 480 |
| C-H | C=[C]N(N)c1nnon1 + hydrogen atom ([H]) | 469 |
| C-N | C=C[N]N + [c]1nnon1 | 369 |
| N-H | C=CN([NH])c1nnon1 + hydrogen atom ([H]) | 353 |
| C-N | vinyl radical ([CH]=C) + N[N]c1nnon1 | 321 |
| N-N | C=C[N]c1nnon1 + amino radical ([NH2]) | 214 |

C=CN(O)c1cc2nncnc2cc1C(=O)Nc1ccnnn1:

| bond | radicals formed | bond dissociation enthalpy (kJ/mol) |
| --- | --- | --- |
| C-H | C=CN(O)c1[c]c2nncnc2cc1C(=O)Nc1ccnnn1 + hydrogen atom ([H]) | 484 |
| C-H | [CH]=CN(O)c1cc2nncnc2cc1C(=O)Nc1ccnnn1 + hydrogen atom ([H]) | 478 |
| C-H | C=CN(O)c1cc2nncnc2[c]c1C(=O)Nc1ccnnn1 + hydrogen atom ([H]) | 477 |
| C-H | C=CN(O)c1cc2nncnc2cc1C(=O)Nc1[c]cnnn1 + hydrogen atom ([H]) | 472 |
| C-H | C=CN(O)c1cc2nn[c]nc2cc1C(=O)Nc1ccnnn1 + hydrogen atom ([H]) | 464 |
| C-N | C=CN(O)c1cc2nncnc2cc1C([NH])=O + [c]1ccnnn1 | 463 |
| C-H | C=CN(O)c1cc2nncnc2cc1C(=O)Nc1c[c]nnn1 + hydrogen atom ([H]) | 456 |
| C-H | C=[C]N(O)c1cc2nncnc2cc1C(=O)Nc1ccnnn1 + hydrogen atom ([H]) | 455 |
| N-H | C=CN(O)c1cc2nncnc2cc1C(=O)[N]c1ccnnn1 + hydrogen atom ([H]) | 435 |
| C-C | C=CN(O)c1[c]cc2ncnnc2c1 + O=[C]Nc1ccnnn1 | 416 |
| C-N | C=CN(O)c1cc2nncnc2cc1[C]=O + [NH]c1ccnnn1 | 385 |
| C-N | vinyl radical ([CH]=C) + O=C(Nc1ccnnn1)c1cc2ncnnc2cc1[N]O | 319 |
| O-H | C=CN([O])c1cc2nncnc2cc1C(=O)Nc1ccnnn1 + hydrogen atom ([H]) | 305 |
| C-N | C=C[N]O + O=C(Nc1ccnnn1)c1[c]cc2nncnc2c1 | 302 |
| N-O | C=C[N]c1cc2nncnc2cc1C(=O)Nc1ccnnn1 + hydroxyl radical ([OH]) | 169 |

C=CN(O)c1nnns1:

| bond | radicals formed | bond dissociation enthalpy (kJ/mol) |
| --- | --- | --- |
| C-H | [CH]=CN(O)c1nnns1 + hydrogen atom ([H]) | 472 |
| C-H | C=[C]N(O)c1nnns1 + hydrogen atom ([H]) | 457 |
| C-N | vinyl radical ([CH]=C) + O[N]c1nnns1 | 336 |
| C-N | C=C[N]O + [c]1nnns1 | 331 |
| O-H | C=CN([O])c1nnns1 + hydrogen atom ([H]) | 306 |
| N-O | C=C[N]c1nnns1 + hydroxyl radical ([OH]) | 192 |

C=CN(OC=CF)C1CCC1S:

| bond | radicals formed | bond dissociation enthalpy (kJ/mol) |
| --- | --- | --- |
| C-F | [CH]=CON(C=C)C1CCC1S + fluorine atom ([F]) | 508 |
| C-H | C=CN(OC=[C]F)C1CCC1S + hydrogen atom ([H]) | 478 |
| C-H | [CH]=CN(OC=CF)C1CCC1S + hydrogen atom ([H]) | 477 |
| C-H | C=CN(O[C]=CF)C1CCC1S + hydrogen atom ([H]) | 469 |
| C-H | C=[C]N(OC=CF)C1CCC1S + hydrogen atom ([H]) | 454 |
| C-H | C=CN(OC=CF)C1[CH]CC1S + hydrogen atom ([H]) | 425 |
| C-H | C=CN(OC=CF)C1C[CH]C1S + hydrogen atom ([H]) | 421 |
| C-H | C=CN(OC=CF)[C]1CCC1S + hydrogen atom ([H]) | 399 |
| C-H | C=CN(OC=CF)C1CC[C]1S + hydrogen atom ([H]) | 396 |
| S-H | C=CN(OC=CF)C1CCC1[S] + hydrogen atom ([H]) | 364 |
| C-N | vinyl radical ([CH]=C) + FC=CO[N]C1CCC1S | 344 |
| C-S | C=CN(OC=CF)C1[CH]CC1 + sulfanyl radical ([SH]) | 322 |
| C-O | C=CN([O])C1CCC1S + [CH]=CF | 266 |
| C-N | C=C[N]OC=CF + SC1[CH]CC1 | 262 |
| N-O | C=C[N]C1CCC1S + [O]C=CF | 61 |